Enthalpies of homolysis, calculated (gas phase, 298.15 K, ±2 kJ/mol):

**NCCNC(=O)NC[N+](=O)[O-]**

{"bond": "N-H", "radicals_formed": "NCCNC(=O)[N]C[N+](=O)[O-] + [H] (hydrogen atom)", "enthalpy_of_homolysis_kj_per_mol": 457}
{"bond": "N-H", "radicals_formed": "NCC[N]C(=O)NC[N+](=O)[O-] + [H] (hydrogen atom)", "enthalpy_of_homolysis_kj_per_mol": 448}
{"bond": "N-H", "radicals_formed": "[NH]CCNC(=O)NC[N+](=O)[O-] + [H] (hydrogen atom)", "enthalpy_of_homolysis_kj_per_mol": 424}
{"bond": "C-N", "radicals_formed": "[NH]CCN + O=[C]NC[N+](=O)[O-]", "enthalpy_of_homolysis_kj_per_mol": 423}
{"bond": "C-N", "radicals_formed": "[CH2]CN + [NH]C(=O)NC[N+](=O)[O-]", "enthalpy_of_homolysis_kj_per_mol": 409}
{"bond": "C-N", "radicals_formed": "NCCN[C]=O + [NH]C[N+](=O)[O-]", "enthalpy_of_homolysis_kj_per_mol": 405}
{"bond": "C-N", "radicals_formed": "[NH]C(=O)NCCN + [CH2][N+](=O)[O-]", "enthalpy_of_homolysis_kj_per_mol": 398}
{"bond": "C-H", "radicals_formed": "NC[CH]NC(=O)NC[N+](=O)[O-] + [H] (hydrogen atom)", "enthalpy_of_homolysis_kj_per_mol": 397}
{"bond": "C-H", "radicals_formed": "N[CH]CNC(=O)NC[N+](=O)[O-] + [H] (hydrogen atom)", "enthalpy_of_homolysis_kj_per_mol": 391}
{"bond": "C-N", "radicals_formed": "[NH2] (amino radical) + [CH2]CNC(=O)NC[N+](=O)[O-]", "enthalpy_of_homolysis_kj_per_mol": 378}
{"bond": "C-H", "radicals_formed": "NCCNC(=O)N[CH][N+](=O)[O-] + [H] (hydrogen atom)", "enthalpy_of_homolysis_kj_per_mol": 369}
{"bond": "C-C", "radicals_formed": "[CH2]N + [CH2]NC(=O)NC[N+](=O)[O-]", "enthalpy_of_homolysis_kj_per_mol": 340}
{"bond": "C-N", "radicals_formed": "[CH2]NC(=O)NCCN + O=[N+][O-]", "enthalpy_of_homolysis_kj_per_mol": 248}

**CC(=O)OCC(=S)Cc1ccccc1**

{"bond": "C-H", "radicals_formed": "CC(=O)OCC(=S)Cc1[c]cccc1 + [H] (hydrogen atom)", "enthalpy_of_homolysis_kj_per_mol": 473}
{"bond": "C-H", "radicals_formed": "CC(=O)OCC(=S)Cc1cc[c]cc1 + [H] (hydrogen atom)", "enthalpy_of_homolysis_kj_per_mol": 473}
{"bond": "C-H", "radicals_formed": "CC(=O)OCC(=S)Cc1c[c]ccc1 + [H] (hydrogen atom)", "enthalpy_of_homolysis_kj_per_mol": 472}
{"bond": "C-H", "radicals_formed": "[CH2]C(=O)OCC(=S)Cc1ccccc1 + [H] (hydrogen atom)", "enthalpy_of_homolysis_kj_per_mol": 415}
{"bond": "C-O", "radicals_formed": "C[C]=O (acetyl radical) + [O]CC(=S)Cc1ccccc1", "enthalpy_of_homolysis_kj_per_mol": 414}
{"bond": "C-C", "radicals_formed": "[CH3] (methyl radical) + O=[C]OCC(=S)Cc1ccccc1", "enthalpy_of_homolysis_kj_per_mol": 397}
{"bond": "C-C", "radicals_formed": "[CH2]C(=S)COC(C)=O + [c]1ccccc1 (phenyl radical)", "enthalpy_of_homolysis_kj_per_mol": 360}
{"bond": "C-C", "radicals_formed": "[CH2]OC(C)=O + S=[C]Cc1ccccc1", "enthalpy_of_homolysis_kj_per_mol": 353}
{"bond": "C-H", "radicals_formed": "CC(=O)OCC(=S)[CH]c1ccccc1 + [H] (hydrogen atom)", "enthalpy_of_homolysis_kj_per_mol": 331}
{"bond": "C-H", "radicals_formed": "CC(=O)O[CH]C(=S)Cc1ccccc1 + [H] (hydrogen atom)", "enthalpy_of_homolysis_kj_per_mol": 326}
{"bond": "C-C", "radicals_formed": "CC(=O)OC[C]=S + [CH2]c1ccccc1 (benzyl radical)", "enthalpy_of_homolysis_kj_per_mol": 303}
{"bond": "C-O", "radicals_formed": "CC([O])=O + [CH2]C(=S)Cc1ccccc1", "enthalpy_of_homolysis_kj_per_mol": 293}